A relaxed molecule: calculated positions (Å); atoms in the order of the SMILES, hydrogens last

## C=C[C@@H](CCO)N/C=C\C(F)F

Bonds of each atom but hydrogen, with their lengths:
C1: C2 1.331, H13 1.080, H14 1.081
C2: C1 1.331, C3 1.508, H15 1.087
C3: C2 1.508, C4 1.535, N7 1.448, H16 1.095
C4: C3 1.535, C5 1.514, H17 1.090, H18 1.092
C5: C4 1.514, O6 1.428, H19 1.093, H20 1.092
O6: C5 1.428, H21 0.958
N7: C3 1.448, C8 1.368, H22 1.009
C8: N7 1.368, C9 1.345, H23 1.085
C9: C8 1.345, C10 1.475, H24 1.078
C10: C9 1.475, F11 1.370, F12 1.368, H25 1.090
F11: C10 1.370
F12: C10 1.368

atom x y z
C1 -1.913 -1.171 0.472
C2 -0.923 -1.791 -0.166
C3 0.474 -1.251 -0.345
C4 0.812 -1.087 -1.833
C5 -0.145 -0.206 -2.608
O6 -0.073 1.123 -2.090
N7 0.739 -0.013 0.357
C8 0.797 -0.002 1.724
C9 0.657 1.047 2.554
C10 0.333 2.414 2.106
F11 -0.741 2.906 2.799
F12 1.359 3.283 2.359
H13 -2.889 -1.626 0.556
H14 -1.768 -0.206 0.937
H15 -1.102 -2.767 -0.609
H16 1.168 -1.997 0.057
H17 1.823 -0.688 -1.917
H18 0.803 -2.073 -2.302
H19 0.136 -0.212 -3.664
H20 -1.164 -0.589 -2.517
H21 -0.713 1.665 -2.552
H22 0.414 0.810 -0.127
H23 1.018 -0.973 2.154
H24 0.799 0.908 3.614
H25 0.097 2.499 1.045